**Deprotonation enthalpies (calculated, isolated molecules, 298.15 K, ±0.5 kcal/mol)**

O=CC1CCC(O)CC1CO:

ion formed: atom | deprotonation enthalpy (kcal/mol)
O=C[C-]1CCC(O)CC1CO: C | 347.2
O=CC1CCC(O)CC1C[O-]: O | 351.2
O=CC1CCC([O-])CC1CO: O | 365.6

CC(=O)NCNC(=O)c1cccc(N)c1:

CC(=O)NC[N-]C(=O)c1cccc(N)c1: N | 345.7
CC(=O)[N-]CNC(=O)c1cccc(N)c1: N | 348.5
CC(=O)NCNC(=O)c1cccc([NH-])c1: N | 357.7
[CH2-]C(=O)NCNC(=O)c1cccc(N)c1: C | 365.8

CC(=O)C(F)(F)c1nnno1:

[CH2-]C(=O)C(F)(F)c1nnno1: C | 340.6

CCOC(=O)NC[N+](=O)[O-]:

CCOC(=O)[N-]C[N+](=O)[O-]: N | 344.8
CCOC(=O)N[CH-][N+](=O)[O-]: C | 347.3

NCc1c[nH]c(CN)n1:

NCc1c[n-]c(CN)n1: N | 345.4
[NH-]Cc1nc(CN)c[nH]1: N | 378.7
[NH-]Cc1c[nH]c(CN)n1: N | 398.1